Distorted molecules, calculated positions (Å) and forces (kcal/mol/Å, ±0.2). Atoms in the order of the SMILES, hydrogens last

## C=CCCC(=S)C=C

Energy above the relaxed shape: 233.0 kcal/mol

atom x y z Fx Fy Fz
C1 -2.037 -0.337 -2.100 -579.5 385.9 494.5
C2 -2.132 -0.040 -0.657 186.4 -165.8 -165.6
C3 -0.835 -0.823 0.180 -209.2 340.6 23.7
C4 -0.263 0.664 0.970 74.5 -79.2 -66.5
C5 1.001 0.036 1.605 -62.3 71.4 61.2
S6 0.955 -0.223 3.272 8.7 -8.4 -34.7
C7 2.233 -0.004 0.878 29.7 -41.6 65.0
C8 2.641 0.192 -0.322 -215.8 112.3 -51.5
H9 -1.533 -0.671 -2.578 449.3 -298.6 -399.5
H10 -3.153 0.166 -2.650 86.3 -36.4 27.8
H11 -2.871 0.427 -0.214 -78.7 49.3 49.5
H12 -1.174 -1.299 0.904 -67.7 -105.5 144.0
H13 -0.163 -1.160 -0.292 203.2 -106.0 -162.1
H14 -1.026 1.212 1.462 -8.8 -6.2 28.5
H15 0.189 1.355 0.222 -19.9 -12.5 -2.2
H16 3.019 -0.351 1.459 26.5 -27.9 41.1
H17 3.365 -0.105 -0.892 103.9 -28.8 -57.6
H18 1.632 0.804 -0.853 73.6 -42.6 4.5

Bond to hydrogen, length, relaxed length, force on H away from its neighbour:
C1–H9 0.771 1.083 671.0
C1–H10 1.342 1.079 -96.8
C2–H11 0.980 1.085 105.2
C3–H12 0.930 1.093 190.7
C3–H13 0.888 1.091 280.3
C4–H14 1.060 1.087 16.4
C4–H15 1.114 1.090 -14.3
C7–H16 1.037 1.082 52.4
C8–H17 0.968 1.080 120.4
C8–H18 1.294 1.081 -79.4

## OCC[C@H]1C=C[C@@H](CCl)C=C1

Energy above the relaxed shape: 110.3 kcal/mol

atom x y z Fx Fy Fz
O1 -1.053 2.068 -0.662 -44.8 63.0 -1.3
C2 0.051 1.787 -1.417 -22.2 64.8 -48.9
C3 -0.140 0.657 -2.294 -16.5 -109.3 78.7
C4 -0.127 -0.860 -1.444 11.9 117.2 84.6
C5 1.167 -1.032 -0.620 -24.1 29.8 -408.3
C6 1.239 -0.995 0.550 133.8 -28.3 309.6
C7 0.226 -0.967 1.592 -18.6 -13.0 -4.5
C8 0.571 0.229 2.448 9.3 -159.5 119.7
Cl9 -0.772 0.079 3.891 29.0 8.6 -19.2
C10 -1.144 -0.950 0.986 10.7 7.2 -135.2
C11 -1.300 -0.864 -0.529 42.5 -16.1 161.6
H12 -1.404 1.448 -0.061 5.4 -36.3 14.1
H13 0.100 2.663 -2.235 7.7 -27.8 50.5
H14 0.851 1.811 -0.743 47.1 -6.5 5.4
H15 0.606 0.572 -2.981 37.5 -4.5 -53.9
H16 -1.153 0.564 -2.593 -16.1 15.5 -27.3
H17 -0.246 -1.541 -2.152 -6.6 -70.9 -73.0
H18 2.011 -0.886 -1.458 -24.8 -21.3 58.5
H19 2.340 -1.194 0.978 -50.9 19.8 -13.6
H20 0.334 -1.911 2.179 -1.3 19.0 0.0
H21 0.342 1.113 2.135 -15.7 120.0 -50.8
H22 1.553 0.000 3.006 -34.8 24.7 -24.0
H23 -1.939 -1.115 1.674 -19.9 5.5 -1.4
H24 -2.289 -0.812 -0.833 -38.4 -1.6 -21.3

Bond to hydrogen, length, relaxed length, force on H away from its neighbour:
O1–H12 0.932 0.961 31.2
C2–H13 1.200 1.088 -54.4
C2–H14 1.046 1.095 39.3
C3–H15 1.018 1.094 64.2
C3–H16 1.060 1.092 21.7
C4–H17 0.990 1.097 101.8
C5–H18 1.198 1.084 -61.0
C6–H19 1.198 1.084 -54.9
C7–H20 1.117 1.094 -16.2
C8–H21 0.965 1.088 130.1
C8–H22 1.152 1.087 -46.2
C10–H23 1.064 1.082 13.1
C11–H24 1.036 1.084 42.8

## C=C(C)C(=O)/C=C\C(O)O

Energy above the relaxed shape: 138.6 kcal/mol

atom x y z Fx Fy Fz
C1 1.690 -1.708 -0.968 41.9 -463.5 -221.3
C2 1.714 -0.678 -0.518 9.0 459.8 188.1
C3 2.843 0.283 -0.436 121.9 -59.0 13.5
C4 0.557 -0.160 0.123 -48.4 221.8 59.7
O5 0.472 1.193 0.476 34.9 -125.5 -39.6
C6 -0.627 -0.792 0.464 38.5 -178.9 -14.2
C7 -1.891 -0.520 0.421 60.4 138.4 -2.9
C8 -2.234 0.900 0.280 -37.4 92.6 -37.2
O9 -3.599 1.011 0.087 -33.6 -53.8 -22.4
O10 -2.157 1.806 1.443 157.1 -17.6 -19.2
H11 2.529 -2.185 -1.466 9.7 10.5 -1.1
H12 0.933 -2.415 -1.026 -43.2 -15.7 9.7
H13 3.830 -0.334 -0.933 -58.0 36.5 28.8
H14 3.150 0.334 0.676 -12.3 9.8 -40.1
H15 2.921 1.250 -0.916 -22.9 0.9 2.4
H16 -0.432 -1.945 0.488 -9.3 40.4 10.9
H17 -2.634 -1.060 0.706 -98.0 -92.2 32.4
H18 -1.765 1.313 -0.739 -1.4 -9.7 57.1
H19 -3.879 1.908 0.139 3.6 20.9 3.3
H20 -0.988 1.948 1.526 -112.3 -15.5 -8.0

Bond to hydrogen, length, relaxed length, force on H away from its neighbour:
C1–H11 1.086 1.081 3.4
C1–H12 1.037 1.079 41.7
C3–H13 1.266 1.087 -74.3
C3–H14 1.155 1.089 -41.5
C3–H15 1.082 1.089 -1.9
C6–H16 1.170 1.080 -41.2
C7–H17 0.962 1.082 137.1
C8–H18 1.195 1.096 -52.6
O9–H19 0.941 0.961 19.0
O10–H20 1.181 0.966 -113.6

## O=C1N[C@@H](C(F)(F)F)[C@H]1CF

Energy above the relaxed shape: 9.8 kcal/mol

atom x y z Fx Fy Fz
O1 -2.684 -0.887 -0.206 -5.6 -2.2 -5.4
C2 -1.491 -0.792 -0.261 -21.0 12.1 56.1
N3 -0.572 -0.910 -1.181 -8.7 -47.0 -183.1
C4 0.586 -0.614 -0.477 24.7 11.0 33.5
C5 1.320 0.616 -0.964 1.2 1.2 0.8
F6 2.261 0.985 -0.099 -0.2 -0.4 -0.5
F7 0.509 1.656 -1.167 -0.3 -0.1 -0.3
F8 1.920 0.351 -2.134 -0.1 -0.1 -0.6
C9 -0.365 -0.489 0.748 2.1 6.9 29.3
C10 -0.503 0.777 1.550 0.9 -0.8 -0.6
F11 0.553 0.878 2.440 0.8 0.7 1.0
H12 -0.683 -1.200 -2.244 6.4 19.3 69.5
H13 1.322 -1.414 -0.394 -0.1 -0.6 -0.7
H14 -0.226 -1.328 1.429 0.5 0.4 0.5
H15 -1.427 0.729 2.124 -0.5 -0.2 0.0
H16 -0.509 1.671 0.932 -0.1 -0.3 0.4

Bond to hydrogen, length, relaxed length, force on H away from its neighbour:
N3–H12 1.107 1.006 -72.4
C4–H13 1.090 1.090 0.3
C9–H14 1.089 1.089 0.1
C10–H15 1.089 1.089 0.4
C10–H16 1.087 1.087 -0.5